## Reaction energies, calculated (gas phase, 298.15 K, from a machine-learned potential, ±0.7 kcal/mol)

| reaction | ΔH (kcal/mol) | ΔG (kcal/mol) |
| --- | --- | --- |
| CC(C)(C)CNc1cccc(C=O)c1 + hydrogen cyanide, C#N = CC(C)(C)CNc1cccc(C(O)C#N)c1 | -8.9 | 2.1 |
| CC(=O)CNS(=O)(=O)c1cccc(Br)c1 + methanol, CO = COC(C)(O)CNS(=O)(=O)c1cccc(Br)c1 | -11.2 | 2.7 |
| CC(=O)NC(Br)CCF + chlorine, ClCl = O=C(CCl)NC(Br)CCF + hydrogen chloride, Cl | -24.6 | -23.7 |
| C=CCC(C)CCO = C=CCC(C)C=C + water, O | 8.0 | -3.1 |